Acidities, computed (gas phase, 298.15 K, from a machine-learned potential, ±0.02 eV)

**NC(=O)NS**

| ion formed | atom | deprotonation enthalpy (eV) |
| --- | --- | --- |
| NC(=O)N[S-] | S | 14.634 |
| NC(=O)[N-]S | N | 15.199 |
| [NH-]C(=O)NS | N | 15.515 |

**NC(=O)N[SiH3]**

| ion formed | atom | deprotonation enthalpy (eV) |
| --- | --- | --- |
| NC(=O)[N-][SiH3] | N | 15.273 |

**NC(N)=O (urea)**

| ion formed | atom | deprotonation enthalpy (eV) |
| --- | --- | --- |
| [NH-]C(N)=O | N | 15.743 |

**NCNC(=O)NC(=O)O**

| ion formed | atom | deprotonation enthalpy (eV) |
| --- | --- | --- |
| NCNC(=O)NC(=O)[O-] | O | 14.157 |
| NC[N-]C(=O)NC(=O)O | N | 14.672 |
| NCNC(=O)[N-]C(=O)O | N | 14.680 |

**NCNC(=O)NCCl**

| ion formed | atom | deprotonation enthalpy (eV) |
| --- | --- | --- |
| NC[N-]C(=O)NCCl | N | 15.071 |

**NCNC(=O)NCF**

| ion formed | atom | deprotonation enthalpy (eV) |
| --- | --- | --- |
| NC[N-]C(=O)NCF | N | 15.207 |
| NCNC(=O)[N-]CF | N | 15.217 |

**NCNC(=O)N[N+](=O)[O-]**

| ion formed | atom | deprotonation enthalpy (eV) |
| --- | --- | --- |
| NCNC(=O)[N-][N+](=O)[O-] | N | 14.211 |
| NC[N-]C(=O)N[N+](=O)[O-] | N | 14.878 |

**NCNC(N)=O**

| ion formed | atom | deprotonation enthalpy (eV) |
| --- | --- | --- |
| NC[N-]C(N)=O | N | 15.522 |
| [NH-]C(=O)NCN | N | 15.541 |
| [NH-]CNC(N)=O | N | 16.367 |

**NNC(=O)NCF**

| ion formed | atom | deprotonation enthalpy (eV) |
| --- | --- | --- |
| NNC(=O)[N-]CF | N | 15.223 |
| N[N-]C(=O)NCF | N | 15.330 |
| [NH-]NC(=O)NCF | N | 15.928 |

**O=C(NCO)NCF**

| ion formed | atom | deprotonation enthalpy (eV) |
| --- | --- | --- |
| O=C([N-]CF)NCO | N | 15.065 |
| O=C([N-]CO)NCF | N | 15.082 |
| O=C(NC[O-])NCF | O | 15.207 |

**O=C(NCO)NCO**

| ion formed | atom | deprotonation enthalpy (eV) |
| --- | --- | --- |
| O=C([N-]CO)NCO | N | 15.130 |
| O=C(NC[O-])NCO | O | 15.275 |

**O=C(NF)NB(O)O**

| ion formed | atom | deprotonation enthalpy (eV) |
| --- | --- | --- |
| O=C([N-]F)NB(O)O | N | 14.384 |
| O=C(NF)NB([O-])O | O | 14.713 |
| O=C([N-]B(O)O)NF | N | 14.960 |